Relaxed molecules: computed positions (Å); atoms in no particular order

Positions:
H1 0.694 -1.072 2.323
C2 1.215 -1.365 1.415
H3 0.936 -2.383 1.142
H4 -1.081 0.986 1.228
H5 -1.561 0.786 -1.398
H6 1.260 1.778 -0.718
C7 -0.435 -0.364 0.028
N8 -1.340 -2.734 -0.722
F9 0.031 2.700 -1.983
C10 -0.968 -1.698 -0.371
C11 -0.517 0.582 -1.170
F12 -0.362 2.523 0.161
O13 -1.221 0.041 1.106
H14 -0.054 0.106 -2.032
C15 0.198 1.883 -0.918
H16 2.287 -1.307 1.563
O17 0.920 -0.462 0.348

SMILES: CO[C@](O)(C#N)CC(F)F


Positions:
C1 -1.707 2.288 0.330
H2 -1.525 -1.713 -0.364
C3 0.755 -0.459 -0.098
H4 0.527 -1.124 -0.936
H5 -2.269 3.077 0.796
C6 -0.693 1.467 0.923
H7 2.493 -0.663 -2.191
C8 2.127 0.113 -0.269
C9 -0.272 -2.042 1.331
H10 2.489 0.717 0.554
H11 -2.443 2.175 -1.777
O12 -0.963 0.847 -1.204
H13 -0.331 1.494 1.935
H14 3.830 0.390 -1.473
C15 -1.826 1.871 -0.953
H16 -0.131 -2.576 2.259
C17 -0.283 0.616 -0.049
H18 -2.066 -2.973 0.877
C19 2.856 -0.063 -1.367
C20 -1.339 -2.243 0.556
O21 0.770 -1.199 1.120

SMILES: C=CO[C@H](C=C)c1ccco1


Positions:
C1 -2.653 3.270 0.611
H2 -3.096 4.145 1.067
H3 3.666 -3.463 -0.167
O4 3.863 -1.405 0.013
C5 -2.261 0.732 0.852
C6 -1.439 0.518 -0.385
H7 -1.590 1.264 -1.156
C8 4.227 -2.629 -0.593
C9 -2.638 -0.351 -0.124
H10 -3.936 1.867 1.690
H11 -3.513 -0.180 -0.733
H12 4.066 -2.598 -1.672
C13 0.937 0.678 0.403
C14 2.233 0.199 0.485
C15 -3.130 1.935 0.968
H16 -0.466 -1.810 -1.391
C17 2.566 -1.016 -0.118
H18 1.820 -2.687 -1.261
H19 -1.638 3.378 0.247
H20 -1.818 0.403 1.783
H21 5.283 -2.763 -0.389
H22 0.687 1.618 0.879
C23 -0.060 -0.033 -0.275
O24 -3.524 2.543 -0.263
H25 -2.464 -1.375 0.173
H26 3.003 0.744 1.010
C27 0.289 -1.241 -0.863
C28 1.590 -1.742 -0.792

SMILES: COc1ccc([C@H]2C[C@@H]2[C@H]2CO2)cc1


Positions:
H1 2.244 -2.605 1.231
C2 0.968 -1.876 -1.065
C3 -1.496 0.488 -0.091
C4 -1.615 2.840 0.478
H5 -1.056 2.437 -2.837
C6 -1.277 0.843 -1.420
H7 2.355 -0.980 1.884
C8 -1.225 2.181 -1.801
H9 -1.845 1.242 1.889
N10 0.915 -2.476 -2.053
H11 -2.338 -1.141 1.008
H12 -0.091 -0.778 1.959
H13 1.126 -0.079 -0.059
C14 1.052 -1.139 0.200
C15 -1.665 1.503 0.853
N16 3.580 -1.362 0.254
H17 3.601 -1.911 -0.596
H18 -1.355 4.222 -1.146
H19 -0.261 -2.412 1.330
C20 -1.501 -0.956 0.332
H21 -1.753 3.613 1.221
C22 -1.393 3.183 -0.853
C23 2.327 -1.553 0.956
H24 -1.144 0.066 -2.163
C25 -0.206 -1.361 1.042
H26 3.702 -0.395 -0.012
H27 -1.647 -1.592 -0.541

SMILES: N#C[C@H](CN)CCc1ccccc1